## Computed bond dissociation enthalpies (isolated molecules, 298.15 K, some bonds left out, ±2 kJ/mol)

### [O-][O+]=CC1CC1

bond	radicals formed	bond dissociation enthalpy (kJ/mol)
C-H	[O-][O+]=C[C]1CC1 + hydrogen atom ([H])	324.1
C-H	[O-][O+]=CC1[CH]C1 + hydrogen atom ([H])	453.1

### O=CC(C=O)NC(=O)c1ccccc1

bond	radicals formed	bond dissociation enthalpy (kJ/mol)
C-C	formyl radical ([CH]=O) + O=C[CH]NC(=O)c1ccccc1	258.5
C-H	O=C[C](C=O)NC(=O)c1ccccc1 + hydrogen atom ([H])	323.2
C-N	O=C[CH]C=O + [NH]C(=O)c1ccccc1	357.3
C-H	O=[C]C(C=O)NC(=O)c1ccccc1 + hydrogen atom ([H])	381.5
C-N	[NH]C(C=O)C=O + O=[C]c1ccccc1	410.8
C-C	O=[C]NC(C=O)C=O + phenyl radical ([c]1ccccc1)	433.0
N-H	O=CC(C=O)[N]C(=O)c1ccccc1 + hydrogen atom ([H])	459.4
C-H	O=CC(C=O)NC(=O)c1[c]cccc1 + hydrogen atom ([H])	465.2
C-H	O=CC(C=O)NC(=O)c1c[c]ccc1 + hydrogen atom ([H])	472.7
C-H	O=CC(C=O)NC(=O)c1cc[c]cc1 + hydrogen atom ([H])	472.7

### FC(F)(F)Oc1cncs1

bond	radicals formed	bond dissociation enthalpy (kJ/mol)
C-O	F[C](F)F + [O]c1cncs1	273.7
C-O	[O]C(F)(F)F + [c]1cncs1	452.0
C-H	FC(F)(F)Oc1cn[c]s1 + hydrogen atom ([H])	464.8
C-H	FC(F)(F)Oc1[c]ncs1 + hydrogen atom ([H])	484.8
C-F	fluorine atom ([F]) + F[C](F)Oc1cncs1	532.4